Bond dissociation enthalpy by substituent, calculated (gas phase, 298.15 K, ±0.02 eV):

substituent: molecule, product, bond dissociation enthalpy (eV)
- 2-furyl: CC(C)(C)C(Br)Cc1ccco1, CC(C)(C)[CH]Br + [CH2]c1ccco1, 3.142
- cyclobutyl: CC(C)(C)C(Br)CC1CCC1, CC(C)(C)[CH]Br + [CH2]C1CCC1, 3.781
- methyl: CCC(Br)C(C)(C)C, [CH2]C + CC(C)(C)[CH]Br, 3.776
- mercapto: CC(C)(C)C(Br)CS, CC(C)(C)[CH]Br + [CH2]S, 3.534
- hydroxymethyl: CC(C)(C)C(Br)CCO, CC(C)(C)[CH]Br + [CH2]CO, 3.837